# Geometry (calculated, gas phase, Å, at the energy minimum)

16
C5H8O3
H -2.157 -1.040 -2.957
C 2.203 1.324 1.181
O -2.308 -1.737 -2.304
C 0.219 -0.225 0.685
C -1.987 -0.571 -0.345
H -0.227 -1.317 -1.193
H -0.351 0.316 1.445
H -2.496 -0.027 0.440
C 1.293 0.707 0.150
H 0.736 -1.029 1.220
H 1.618 1.918 1.884
C -0.674 -0.769 -0.379
H 2.701 0.544 1.757
H 2.941 1.953 0.695
O 1.416 0.934 -1.032
O -2.928 -0.981 -1.248
SMILES: CC(=O)C/C=C/OO

16
C5H8O3
C 1.910 1.425 -0.576
O -1.993 -1.415 -1.683
H 1.994 2.228 0.157
H -1.592 -0.534 -1.786
H 1.067 -1.020 0.666
C -1.706 -1.247 0.549
H 1.972 1.839 -1.577
H 1.007 0.398 1.679
O -0.297 0.818 -1.204
C 0.483 -0.120 0.877
C 0.593 0.723 -0.387
H 2.736 0.737 -0.397
C -0.917 -0.463 1.280
H -2.745 -1.452 0.767
O -1.193 -1.878 -0.553
H -1.319 -0.038 2.188
SMILES: CC(=O)C/C=C\OO

12
CH4N2O4S
H 0.013 0.733 2.232
H 1.544 0.502 -0.198
N 0.633 -1.236 -0.935
O -0.661 2.206 0.209
N -0.679 0.251 1.680
O -1.911 0.139 -0.441
H -0.651 -0.757 1.752
H 0.608 0.707 -1.723
O 0.594 -1.921 0.080
S -0.806 0.793 0.164
C 0.644 0.239 -0.745
O 0.673 -1.655 -2.074
SMILES: NS(=O)(=O)C[N+](=O)[O-]

25
C11H9F3O2
H 1.038 1.797 1.345
O 2.461 -0.405 -0.252
H -0.710 3.528 1.726
C -0.310 0.144 1.593
H 0.337 -1.891 1.478
C 0.017 1.501 1.547
H -0.663 -1.288 -0.872
O -0.243 -1.428 -3.359
F -3.188 3.010 2.215
F 2.187 0.461 -3.282
C 0.364 -1.081 -1.139
C 0.692 -1.135 -2.439
H 0.186 -1.536 -4.215
H -3.638 0.472 2.259
C -2.612 0.742 2.058
H 2.876 -1.143 -2.322
C -0.949 2.476 1.757
F 2.197 -1.529 -4.172
C -1.630 -0.220 1.846
C 2.073 -0.853 -2.986
H 1.592 -0.770 2.036
H -1.897 -1.268 1.884
C -2.249 2.073 2.009
C 0.758 -0.893 1.347
C 1.312 -0.765 -0.061
SMILES: O=C(/C=C(/O)C(F)F)Cc1ccc(F)cc1

26
C10H15N
H -0.274 0.726 2.648
C 0.382 0.093 0.130
H 2.286 -1.696 2.177
C -0.877 -1.264 -1.686
H -0.455 -2.513 0.096
H 1.255 -0.707 -1.717
C 0.418 -0.837 -1.043
H 1.064 -0.172 3.375
C -0.721 1.916 -1.219
H 2.958 -0.412 1.154
H -0.893 -1.378 -2.759
H -4.420 2.309 -0.898
H 0.444 -3.030 -1.406
H -0.281 2.895 -1.420
C -0.080 -2.246 -0.880
C -3.369 2.200 -0.994
H -0.501 1.288 -2.081
H -0.128 1.990 0.895
C 0.754 0.400 2.503
C -0.114 1.340 0.032
N 0.843 -0.453 1.339
C 2.130 -1.125 1.264
H -1.788 -0.878 -1.252
C -2.174 2.078 -1.108
H 2.147 -1.810 0.421
H 1.395 1.289 2.427
SMILES: C#CC/C=C(\C1CC1)N(C)C